# Isomers, calculated (gas phase, 298.15 K, machine-learned potential, ±1.2 kJ/mol)

## C12H12F2O

isomer: ΔH relative to the lowest isomer listed (kJ/mol)
O=C(CF)[C@@H]1C[C@H](F)Cc2ccccc21: 2
O=C(CF)[C@@H]1C[C@@H](F)Cc2ccccc21: 0

## C16H20N4O2S

O=S(=O)(N[C@@H]1CC[C@H]2CCCN[C@@H]21)c1cnnc2ccccc12: 12
O=S(=O)(N[C@@H]1CC[C@@H]2CCCN[C@H]21)c1cnnc2ccccc12: 9
O=S(=O)(N[C@@H]1CC[C@H]2CCCN[C@H]21)c1cnnc2ccccc12: 8
O=S(=O)(N[C@@H]1CC[C@@H]2CCCN[C@@H]21)c1cnnc2ccccc12: 0

## C9H13NO4

C=C[C@@H](N/C=C/C(=O)OC)C(=O)OC: 4
C=C[C@@H](N/C=C\C(=O)OC)C(=O)OC: 0

## C7H10O3

C=C/C=C(\O)CC(=O)OC: 22
C=C/C=C(\O)COC(C)=O: 11
C=CC/C(O)=C/C(=O)OC: 0